## Reaction enthalpies from bond strengths, computed (isolated molecules, 298.15 K, bond dissociation enthalpies in kcal/mol, from a machine-learned potential, ±0.5 kcal/mol)

C=C=CCc1cccs1 + N (ammonia) → C=C=CCN + c1ccsc1 (thiophene): ΔH 10.8 kcal/mol
  broken: C-C in C=C=CCc1cccs1 94.8, N-H in N (ammonia) 107.2
  formed: C-N in C=C=CCN 73.3, C-H in c1ccsc1 (thiophene) 117.9

C=CC=C=CC + F (hydrogen fluoride) → CF (fluoromethane) + C=C=CC=C: ΔH 15.6 kcal/mol
  broken: C-C in C=CC=C=CC 73.2, F-H in F (hydrogen fluoride) 136.3
  formed: C-F in CF (fluoromethane) 110.3, C-H in C=C=CC=C 83.6

C=CC=C=CCCN + OO (hydrogen peroxide) → NCCO (ethanolamine) + C=CC=C=CO: ΔH -51.3 kcal/mol
  broken: C-C in C=CC=C=CCCN 73.0, O-O in OO (hydrogen peroxide) 50.1
  formed: C-O in NCCO (ethanolamine) 96.7, C-O in C=CC=C=CO 77.7